# Effects of one substituent, computed (gas phase, 298.15 K, machine-learned potential, ±0.02 eV)

## Bond dissociation enthalpy

substituent: molecule, product, bond dissociation enthalpy (eV)
dimethylamino: COc1cccc(N(C)C)c1, COc1c[c]cc(N(C)C)c1 + [H], 4.858
ethyl: CCc1cccc(OC)c1, CCc1c[c]cc(OC)c1 + [H], 4.868
amino: COc1cccc(N)c1, COc1c[c]cc(N)c1 + [H], 4.869
hydroxymethyl: COc1cccc(CO)c1, COc1c[c]cc(CO)c1 + [H], 4.883
fluoromethyl: COc1cccc(CF)c1, COc1c[c]cc(CF)c1 + [H], 4.888
methoxycarbonyl: COC(=O)c1cccc(OC)c1, COC(=O)c1c[c]cc(OC)c1 + [H], 4.896
cyano: COc1cccc(C#N)c1, COc1c[c]cc(C#N)c1 + [H], 4.915
nitro: COc1cccc([N+](=O)[O-])c1, COc1c[c]cc([N+](=O)[O-])c1 + [H], 4.920

## Deprotonation enthalpy

substituent: molecule, product, deprotonation enthalpy (eV)
difluoromethyl: O=[N+]([O-])c1cc(C(F)F)[nH]n1, O=[N+]([O-])c1cc(C(F)F)[n-]n1, 13.911
chloro: O=[N+]([O-])c1cc(Cl)[nH]n1, O=[N+]([O-])c1cc(Cl)[n-]n1, 13.993
carboxy: O=C(O)c1cc([N+](=O)[O-])n[nH]1, O=C(O)c1cc([N+](=O)[O-])n[n-]1, 14.036
acetoxy: CC(=O)Oc1cc([N+](=O)[O-])n[nH]1, CC(=O)Oc1cc([N+](=O)[O-])n[n-]1, 14.062
methoxycarbonyl: COC(=O)c1cc([N+](=O)[O-])n[nH]1, COC(=O)c1cc([N+](=O)[O-])n[n-]1, 14.131
phenyl: O=[N+]([O-])c1cc(-c2ccccc2)[nH]n1, O=[N+]([O-])c1cc(-c2ccccc2)[n-]n1, 14.182
methoxy: COc1cc([N+](=O)[O-])n[nH]1, COc1cc([N+](=O)[O-])n[n-]1, 14.320
dimethylamino: CN(C)c1cc([N+](=O)[O-])n[nH]1, CN(C)c1cc([N+](=O)[O-])n[n-]1, 14.383

## Hydrogenation of the C=O bond with [H][H]

substituent: molecule, product, reaction enthalpy (eV)
nitro: Cc1cccc(C(=O)C[N+](=O)[O-])c1, Cc1cccc(C(O)C[N+](=O)[O-])c1, -0.766
chloro: Cc1cccc(C(=O)CCl)c1, Cc1cccc(C(O)CCl)c1, -0.738
bromo: Cc1cccc(C(=O)CBr)c1, Cc1cccc(C(O)CBr)c1, -0.710
trifluoromethyl: Cc1cccc(C(=O)CC(F)(F)F)c1, Cc1cccc(C(O)CC(F)(F)F)c1, -0.663
acetamido: CC(=O)NCC(=O)c1cccc(C)c1, CC(=O)NCC(O)c1cccc(C)c1, -0.598
aminomethyl: Cc1cccc(C(=O)CCN)c1, Cc1cccc(C(O)CCN)c1, -0.591
H: CC(=O)c1cccc(C)c1, Cc1cccc(C(C)O)c1, -0.522
tert-butyl: Cc1cccc(C(=O)CC(C)(C)C)c1, Cc1cccc(C(O)CC(C)(C)C)c1, -0.501